**Calculated conformers of C=CO[C@@H](/C=C\NC(C)=O)C(C)=O (isolated molecules, atoms numbered as in the SMILES, hydrogens last, ±0.004 eV)**

conformer	shape	ΔE (eV)
1	C1-C2-O3-C4 3°; C2-O3-C4-C5 169°; O3-C4-C5-C6 -168°; C5-C6-N7-C8 175°; C6-N7-C8-C9 172°; hydrogen bond N7-H···O13 2.04 Å	0.000
2	C1-C2-O3-C4 -3°; C2-O3-C4-C5 75°; O3-C4-C5-C6 -170°; C5-C6-N7-C8 174°; C6-N7-C8-C9 175°; hydrogen bond N7-H···O13 2.02 Å	0.037
3	C1-C2-O3-C4 0°; C2-O3-C4-C5 170°; O3-C4-C5-C6 54°; C5-C6-N7-C8 179°; C6-N7-C8-C9 -176°; hydrogen bond N7-H···O13 2.14 Å	0.091
4	C1-C2-O3-C4 2°; C2-O3-C4-C5 170°; O3-C4-C5-C6 21°; C5-C6-N7-C8 179°; C6-N7-C8-C9 178°	0.092
5	C1-C2-O3-C4 -1°; C2-O3-C4-C5 73°; O3-C4-C5-C6 50°; C5-C6-N7-C8 179°; C6-N7-C8-C9 -175°; hydrogen bond N7-H···O13 2.16 Å	0.114